Enthalpies of isomers (computed, gas phase, 298.15 K)

**C21H26N2O (±4 kJ/mol)**

isomer,relative enthalpy (kJ/mol)
C#Cc1c(C)nc2ccccc2c1N[C@]1(CC)CCC[C@H](OC)C1,256.5
O=C(NC1CCCCC1)c1c2c(cc3ccncc13)CCCCC2,0.0
O[C@H](Nc1ccccc1)N1CCCC[C@H]2Cc3ccccc3C[C@@H]21,92.3

**C10H11BO2 (±2 kJ/mol)**

isomer,relative enthalpy (kJ/mol)
OB(O)[C@H]1C=C1Cc1ccccc1,142.1
Cc1ccc([C@H]2C=C2B(O)O)cc1,115.3
OB(O)[C@H]1C=C(c2ccccc2)C1,38.7
Cc1ccc(CC#CB(O)O)cc1,37.8
OB(O)CC=C=Cc1ccccc1,54.4
OB(O)CC#CCc1ccccc1,55.2
C=C(/C=C/c1ccccc1)B(O)O,0.0
OB(O)C1=C[C@H](c2ccccc2)C1,48.9

**C11H14O (±0.9 kJ/mol)**

isomer,relative enthalpy (kJ/mol)
C=C/C=C(\C=C)C(=O)C1CCC1,0.0
C=C/C=C(/C=C)C(=O)C1CCC1,2.8

**C7H9NO4 (±0.9 kJ/mol)**

isomer,relative enthalpy (kJ/mol)
O=C1O[C@H](C2CC2)C[C@@H]1[N+](=O)[O-],1.3
O=C1O[C@H](C2CC2)C[C@H]1[N+](=O)[O-],0.0

**C3H4BNO3 (±1.5 kJ/mol)**

isomer,relative enthalpy (kJ/mol)
OB(O)c1ccno1,98.6
OB(O)c1cnco1,0.0
N#CC(=O)CB(O)O,20.2

**C13H15OP (±3 kJ/mol)**

isomer,relative enthalpy (kJ/mol)
CP(C)c1cccc(Cc2ccco2)c1,31.8
CP(C)Cc1cccc(-c2ccco2)c1,11.4
Cc1ccc(-c2ccc(P(C)C)o2)cc1,0.0
C=C/C=C(\C(=O)c1ccccc1)P(C)C,70.9

**C7H7N3O2S (±1 kJ/mol)**

isomer,relative enthalpy (kJ/mol)
C#CCCO/C(=N/O)c1cnsn1,0.0
C#CCCO/C(=N\O)c1cnsn1,5.9

**C14H13N3OS2 (±4 kJ/mol)**

isomer,relative enthalpy (kJ/mol)
C#Cc1nnsc1[C@H](S)C(=O)c1ccccc1N(C)C,337.0
CCOc1sc(/C=C/Cc2nnns2)c2ccccc12,255.3
OCc1cccc(SCc2nc(S)cc3nc[nH]c23)c1,0.0